Calculated reaction thermochemistry (gas phase, 298.15 K, ±0.7 kcal/mol)

reaction: type, ΔH (kcal/mol), ΔG (kcal/mol)
CCc1cnc(C(=O)O)nc1 + ClCl -> O=C(O)c1ncc(CCCl)cn1 + Cl: chlorination of a saturated carbon, -27.8, -26.9
CCc1cnc(C(=O)O)nc1 + CN -> CCc1cnc(C(=O)NC)nc1 + O: condensation of the acid with methylamine, -9.5, -9.2
CCc1cnc(C(C)=O)nc1 + O -> CCc1cnc(C(C)(O)O)nc1: hydration of the carbonyl group, -8.1, 3.7
CCc1cnc(C(C)=O)nc1 + ClCl -> CCc1cnc(C(=O)CCl)nc1 + Cl: chlorination of a saturated carbon, -24.4, -23.6
CCc1cnc(C(N)=O)nc1 + O[N+](=O)[O-] -> CCc1cnc(C(N)=O)nc1[N+](=O)[O-] + O: nitration of the aromatic ring with nitric acid, -25.6, -23.8
CCc1cnc(C(N)=O)nc1 + C -> CCc1cnc(C)nc1 + NC=O: exchange of groups with methane, 4.9, 1.9